# Computed effects of one substituent (gas phase, 298.15 K, from a machine-learned potential, ±0.6 kcal/mol)

## Bond dissociation enthalpy

| substituent | molecule | product | bond dissociation enthalpy (kcal/mol) |
| --- | --- | --- | --- |
| ethyl | CCCC(C)SC | [CH2]C(CCC)SC + [H] | 100.4 |
| hydroxy | CSC(C)CO | [CH2]C(CO)SC + [H] | 100.4 |
| hydroxymethyl | CSC(C)CCO | [CH2]C(CCO)SC + [H] | 100.5 |
| isopropyl | CSC(C)CC(C)C | [CH2]C(CC(C)C)SC + [H] | 100.5 |
| methyl | CCC(C)SC | [CH2]C(CC)SC + [H] | 100.6 |
| cyclopropyl | CSC(C)CC1CC1 | [CH2]C(CC1CC1)SC + [H] | 100.6 |
| methoxycarbonyl | COC(=O)CC(C)SC | [CH2]C(CC(=O)OC)SC + [H] | 100.7 |
| dimethylamino | CSC(C)CN(C)C | [CH2]C(CN(C)C)SC + [H] | 100.9 |
| acetyl | CSC(C)CC(C)=O | [CH2]C(CC(C)=O)SC + [H] | 101.0 |
| formyl | CSC(C)CC=O | [CH2]C(CC=O)SC + [H] | 101.0 |
| acetamido | CSC(C)CNC(C)=O | [CH2]C(CNC(C)=O)SC + [H] | 101.3 |
| carbamoyl | CSC(C)CC(N)=O | [CH2]C(CC(N)=O)SC + [H] | 101.3 |
| benzyl | CSC(C)CCc1ccccc1 | [CH2]C(CCc1ccccc1)SC + [H] | 101.4 |
| ethynyl | C#CCC(C)SC | C#CCC([CH2])SC + [H] | 101.5 |
| methoxy | COCC(C)SC | [CH2]C(COC)SC + [H] | 101.5 |
| acetoxy | CSC(C)COC(C)=O | [CH2]C(COC(C)=O)SC + [H] | 101.5 |
| carboxy | CSC(C)CC(=O)O | [CH2]C(CC(=O)O)SC + [H] | 101.6 |
| bromo | CSC(C)CBr | [CH2]C(CBr)SC + [H] | 101.7 |
| cyano | CSC(C)CC#N | [CH2]C(CC#N)SC + [H] | 101.8 |
| chloro | CSC(C)CCl | [CH2]C(CCl)SC + [H] | 101.8 |

## Deprotonation enthalpy

| substituent | molecule | product | deprotonation enthalpy (kcal/mol) |
| --- | --- | --- | --- |
| carboxy | O=C(O)CNc1cccc(Cl)c1 | O=C(O)C[N-]c1cccc(Cl)c1 | 338.5 |
| methylsulfonyl | CS(=O)(=O)CNc1cccc(Cl)c1 | CS(=O)(=O)C[N-]c1cccc(Cl)c1 | 342.7 |
| trifluoromethyl | FC(F)(F)CNc1cccc(Cl)c1 | FC(F)(F)C[N-]c1cccc(Cl)c1 | 346.2 |
| carbamoyl | NC(=O)CNc1cccc(Cl)c1 | NC(=O)C[N-]c1cccc(Cl)c1 | 348.5 |
| hydroxymethyl | OCCNc1cccc(Cl)c1 | OCC[N-]c1cccc(Cl)c1 | 349.0 |
| mercapto | SCNc1cccc(Cl)c1 | SC[N-]c1cccc(Cl)c1 | 351.0 |
| fluoro | FCNc1cccc(Cl)c1 | FC[N-]c1cccc(Cl)c1 | 351.3 |
| acetoxy | CC(=O)OCNc1cccc(Cl)c1 | CC(=O)OC[N-]c1cccc(Cl)c1 | 352.0 |
| ethynyl | C#CCNc1cccc(Cl)c1 | C#CC[N-]c1cccc(Cl)c1 | 353.0 |
| tert-butyl | CC(C)(C)CNc1cccc(Cl)c1 | CC(C)(C)C[N-]c1cccc(Cl)c1 | 354.1 |
| aminomethyl | NCCNc1cccc(Cl)c1 | NCC[N-]c1cccc(Cl)c1 | 354.6 |
| dimethylamino | CN(C)CNc1cccc(Cl)c1 | CN(C)C[N-]c1cccc(Cl)c1 | 354.7 |
| amino | NCNc1cccc(Cl)c1 | NC[N-]c1cccc(Cl)c1 | 354.9 |
| methoxycarbonyl | COC(=O)CNc1cccc(Cl)c1 | COC(=O)C[N-]c1cccc(Cl)c1 | 355.1 |
| benzyl | Clc1cccc(NCCc2ccccc2)c1 | Clc1cccc([N-]CCc2ccccc2)c1 | 355.7 |
| cyclopropyl | Clc1cccc(NCC2CC2)c1 | Clc1cccc([N-]CC2CC2)c1 | 355.8 |
| ethyl | CCCNc1cccc(Cl)c1 | CCC[N-]c1cccc(Cl)c1 | 356.4 |
| vinyl | C=CCNc1cccc(Cl)c1 | C=CC[N-]c1cccc(Cl)c1 | 356.5 |
| methyl | CCNc1cccc(Cl)c1 | CC[N-]c1cccc(Cl)c1 | 357.2 |
| H | CNc1cccc(Cl)c1 | C[N-]c1cccc(Cl)c1 | 358.3 |

## Hydrolysis of the C(=O)-N bond with O

| substituent | molecule | product | reaction enthalpy (kcal/mol) |
| --- | --- | --- | --- |
| fluoro | O=C(NCF)c1cccc(S)c1 | NCF + O=C(O)c1cccc(S)c1 | -2.0 |
| chloro | O=C(NCCl)c1cccc(S)c1 | NCCl + O=C(O)c1cccc(S)c1 | 0.8 |
| trifluoromethyl | O=C(NCC(F)(F)F)c1cccc(S)c1 | NCC(F)(F)F + O=C(O)c1cccc(S)c1 | 2.8 |
| methoxy | COCNC(=O)c1cccc(S)c1 | COCN + O=C(O)c1cccc(S)c1 | 3.6 |
| acetoxy | CC(=O)OCNC(=O)c1cccc(S)c1 | CC(=O)OCN + O=C(O)c1cccc(S)c1 | 4.4 |
| mercapto | O=C(NCS)c1cccc(S)c1 | NCS + O=C(O)c1cccc(S)c1 | 5.0 |
| methylthio | CSCNC(=O)c1cccc(S)c1 | CSCN + O=C(O)c1cccc(S)c1 | 5.1 |
| vinyl | C=CCNC(=O)c1cccc(S)c1 | C=CCN + O=C(O)c1cccc(S)c1 | 5.4 |
| hydroxy | O=C(NCO)c1cccc(S)c1 | NCO + O=C(O)c1cccc(S)c1 | 5.5 |
| methoxycarbonyl | COC(=O)CNC(=O)c1cccc(S)c1 | COC(=O)CN + O=C(O)c1cccc(S)c1 | 5.7 |
| cyclopropyl | O=C(NCC1CC1)c1cccc(S)c1 | NCC1CC1 + O=C(O)c1cccc(S)c1 | 5.9 |
| amino | NCNC(=O)c1cccc(S)c1 | NCN + O=C(O)c1cccc(S)c1 | 6.0 |
| methyl | CCNC(=O)c1cccc(S)c1 | CCN + O=C(O)c1cccc(S)c1 | 6.1 |
| phenyl | O=C(NCc1ccccc1)c1cccc(S)c1 | NCc1ccccc1 + O=C(O)c1cccc(S)c1 | 6.1 |
| ethyl | CCCNC(=O)c1cccc(S)c1 | CCCN + O=C(O)c1cccc(S)c1 | 6.3 |
| acetyl | CC(=O)CNC(=O)c1cccc(S)c1 | CC(=O)CN + O=C(O)c1cccc(S)c1 | 6.7 |
| isopropyl | CC(C)CNC(=O)c1cccc(S)c1 | CC(C)CN + O=C(O)c1cccc(S)c1 | 6.7 |
| tert-butyl | CC(C)(C)CNC(=O)c1cccc(S)c1 | CC(C)(C)CN + O=C(O)c1cccc(S)c1 | 6.9 |
| benzyl | O=C(NCCc1ccccc1)c1cccc(S)c1 | NCCc1ccccc1 + O=C(O)c1cccc(S)c1 | 6.9 |
| aminomethyl | NCCNC(=O)c1cccc(S)c1 | NCCN + O=C(O)c1cccc(S)c1 | 6.9 |